**Heats of reaction (calculated, gas phase, 298.15 K, ±2 kJ/mol)**

reaction,type,heat of reaction (kJ/mol)
CO[SiH2]C(C)=O + ClCl -> CC(=O)[SiH2]OCCl + Cl,chlorination of a saturated carbon,-133
CO[SiH2]C(C)=O + O -> CO[SiH2]C(C)(O)O,hydration of the carbonyl group,-28
CO[SiH2]C(C)=O + CO -> CO[SiH2]C(C)(O)OC,addition of methanol to the carbonyl group,-41
CO[SiH2]C(C)=O + [H][H] -> CO[SiH2]C(C)O,hydrogenation of the C=O bond,-73
CO[SiH2]C(C)=O + CN -> CN=C(C)[SiH2]OC + O,imine formation with methylamine,-18
CO[SiH2]C(C)=O + C#N -> CO[SiH2]C(C)(O)C#N,addition of hydrogen cyanide to the carbonyl group,-64
CO[SiH2]C(C)=O + C -> CC + CO[SiH2]C=O,exchange of groups with methane,46
CO[SiH2]C(C)=O + NO -> CO[SiH2]C(C)=NO + O,oxime formation,-73
CO[SiH2]C(C)C + ClCl -> CC(C)[SiH2]OCCl + Cl,chlorination of a saturated carbon,-134
CO[SiH2]C(C)C + C -> CC + CC[SiH2]OC,exchange of groups with methane,9
CO[SiH2]C(C)C + ClCl -> CO[SiH2]C(C)CCl + Cl,chlorination of a saturated carbon,-123
CO[SiH2]C(F)F + ClCl -> FC(F)[SiH2]OCCl + Cl,chlorination of a saturated carbon,-129
CO[SiH2]C(F)F + ClCl -> CO[SiH2]C(F)(F)Cl + Cl,chlorination of a saturated carbon,-138
CO[SiH2]C(N)=O + O -> CO[SiH2]C(=O)O + N,hydrolysis of the C(=O)-N bond,8
CO[SiH2]C(N)=O + ClCl -> NC(=O)[SiH2]OCCl + Cl,chlorination of a saturated carbon,-132
CO[SiH2]F + ClCl -> F[SiH2]OCCl + Cl,chlorination of a saturated carbon,-125
CO[SiH2]N(C)C + ClCl -> CN(C)[SiH2]OCCl + Cl,chlorination of a saturated carbon,-131
CO[SiH2]N(C)C + ClCl -> CO[SiH2]N(C)CCl + Cl,chlorination of a saturated carbon,-143